Computed effects of one substituent (isolated molecules, 298.15 K, machine-learned potential, ±0.5 kcal/mol):

**Bond dissociation enthalpy**

substituent: molecule, product, bond dissociation enthalpy (kcal/mol)
methoxy: COCCOCOCOC, COC[CH]OCOCOC + [H], 95.4
4-fluorophenyl: COCCOCOCc1ccc(F)cc1, COC[CH]OCOCc1ccc(F)cc1 + [H], 95.5
chloro: COCCOCOCCl, COC[CH]OCOCCl + [H], 95.6
H: COCCOCOC, COC[CH]OCOC + [H], 95.6
difluoromethyl: COCCOCOCC(F)F, COC[CH]OCOCC(F)F + [H], 96.0
carboxy: COCCOCOCC(=O)O, COC[CH]OCOCC(=O)O + [H], 97.5

**Deprotonation enthalpy**

substituent: molecule, product, deprotonation enthalpy (kcal/mol)
carboxymethyl: N#CCSC(=O)CCC(=O)O, N#CCSC(=O)[CH-]CC(=O)O, 331.6
2-thienyl: N#CCSC(=O)Cc1cccs1, N#CCSC(=O)[CH-]c1cccs1, 332.4
fluoromethyl: N#CCSC(=O)CCF, N#CCSC(=O)[CH-]CF, 338.9
trimethylsilyl: C[Si](C)(C)CC(=O)SCC#N, C[Si](C)(C)[CH-]C(=O)SCC#N, 341.7
fluoro: N#CCSC(=O)CF, N#CCSC(=O)[CH-]F, 346.2
H: CC(=O)SCC#N, [CH2-]C(=O)SCC#N, 348.6